# Bond strengths, calculated (gas phase, 298.15 K, machine-learned potential, ±0.5 kcal/mol)

## CS(=O)(=O)c1ccnc(Br)c1

bond	radicals formed	bond dissociation enthalpy (kcal/mol)
C-H	CS(=O)(=O)c1[c]cnc(Br)c1 + hydrogen atom, [H]	115.7
C-H	CS(=O)(=O)c1[c]c(Br)ncc1 + hydrogen atom, [H]	115.7
C-H	CS(=O)(=O)c1c[c]nc(Br)c1 + hydrogen atom, [H]	108.9
C-H	[CH2]S(=O)(=O)c1ccnc(Br)c1 + hydrogen atom, [H]	104.6
C-S	C[S](=O)=O + Brc1c[c]ccn1	79.5
C-Br	CS(=O)(=O)c1c[c]ncc1 + bromine atom, [Br]	77.1
C-S	methyl radical, [CH3] + O=[S](=O)c1ccnc(Br)c1	72.5

## CCc1ccccc1OC(C)=O

bond	radicals formed	bond dissociation enthalpy (kcal/mol)
C-H	CCc1ccc[c]c1OC(C)=O + hydrogen atom, [H]	114.5
C-H	CCc1cc[c]cc1OC(C)=O + hydrogen atom, [H]	113.2
C-H	CCc1c[c]ccc1OC(C)=O + hydrogen atom, [H]	113.1
C-H	CCc1[c]cccc1OC(C)=O + hydrogen atom, [H]	112.6
C-C	ethyl radical, [CH2]C + CC(=O)Oc1[c]cccc1	104.2
C-H	[CH2]Cc1ccccc1OC(C)=O + hydrogen atom, [H]	101.7
C-O	CCc1[c]cccc1 + CC([O])=O	100.5
C-H	[CH2]C(=O)Oc1ccccc1CC + hydrogen atom, [H]	98.6
C-C	CCc1ccccc1O[C]=O + methyl radical, [CH3]	93.2
C-H	C[CH]c1ccccc1OC(C)=O + hydrogen atom, [H]	88.2
C-C	methyl radical, [CH3] + [CH2]c1ccccc1OC(C)=O	78.3
C-O	CCc1ccccc1[O] + acetyl radical, C[C]=O	74.8

## CC1CCCc2ncncc21

bond	radicals formed	bond dissociation enthalpy (kcal/mol)
C-H	CC1CCCc2n[c]ncc21 + hydrogen atom, [H]	108.5
C-H	CC1CCCc2ncn[c]c21 + hydrogen atom, [H]	105.2
C-H	[CH2]C1CCCc2ncncc21 + hydrogen atom, [H]	101.5
C-H	CC1[CH]CCc2ncncc21 + hydrogen atom, [H]	98.8
C-H	CC1C[CH]Cc2ncncc21 + hydrogen atom, [H]	98.7
C-H	CC1CC[CH]c2ncncc21 + hydrogen atom, [H]	87.4
C-H	C[C]1CCCc2ncncc21 + hydrogen atom, [H]	84.6
C-C	methyl radical, [CH3] + [CH]1CCCc2ncncc21	75.6

## O=C(O)C1CC(CO)CO1

bond	radicals formed	bond dissociation enthalpy (kcal/mol)
O-H	[O]C(=O)C1CC(CO)CO1 + hydrogen atom, [H]	111.3
C-O	O=[C]C1CC(CO)CO1 + hydroxyl radical, [OH]	109.8
O-H	[O]CC1COC(C(=O)O)C1 + hydrogen atom, [H]	105.5
C-H	O=C(O)C1[CH]C(CO)CO1 + hydrogen atom, [H]	99.7
C-H	O=C(O)C1C[C](CO)CO1 + hydrogen atom, [H]	98.7
C-H	O=C(O)C1CC([CH]O)CO1 + hydrogen atom, [H]	95.0
C-O	[CH2]C1COC(C(=O)O)C1 + hydroxyl radical, [OH]	94.0
C-H	O=C(O)C1CC(CO)[CH]O1 + hydrogen atom, [H]	94.0
C-C	O=[C]O + OCC1C[CH]OC1	86.8
C-H	O=C(O)[C]1CC(CO)CO1 + hydrogen atom, [H]	85.9
C-C	O=C(O)C1C[CH]CO1 + [CH2]O	85.9

## Cc1ccc(CC(N)C#N)cc1

bond	radicals formed	bond dissociation enthalpy (kcal/mol)
C-C	Cc1ccc(C[CH]N)cc1 + [C]#N	112.8
C-H	Cc1c[c]c(CC(N)C#N)cc1 + hydrogen atom, [H]	112.7
C-H	Cc1[c]cc(CC(N)C#N)cc1 + hydrogen atom, [H]	112.6
C-C	Cc1cc[c]cc1 + [CH2]C(N)C#N	105.7
C-C	methyl radical, [CH3] + N#CC(N)Cc1cc[c]cc1	103.5
N-H	Cc1ccc(CC([NH])C#N)cc1 + hydrogen atom, [H]	103.5
C-H	Cc1ccc([CH]C(N)C#N)cc1 + hydrogen atom, [H]	91.0
C-H	[CH2]c1ccc(CC(N)C#N)cc1 + hydrogen atom, [H]	90.4
C-H	Cc1ccc(C[C](N)C#N)cc1 + hydrogen atom, [H]	83.0
C-N	Cc1ccc(C[CH]C#N)cc1 + amino radical, [NH2]	79.4
C-C	[CH2]c1ccc(C)cc1 + N#C[CH]N	63.1

## C=CCC=Cc1cccc(N)c1

bond	radicals formed	bond dissociation enthalpy (kcal/mol)
C-C	[CH]=CCC=C + Nc1c[c]ccc1	116.5
C-H	C=CCC=Cc1cc[c]c(N)c1 + hydrogen atom, [H]	113.4
C-H	C=CCC=Cc1[c]ccc(N)c1 + hydrogen atom, [H]	113.1
C-H	C=CCC=Cc1[c]c(N)ccc1 + hydrogen atom, [H]	112.7
C-H	C=CCC=Cc1c[c]cc(N)c1 + hydrogen atom, [H]	112.4
C-H	[CH]=CCC=Cc1cccc(N)c1 + hydrogen atom, [H]	111.5
C-H	C=CC[C]=Cc1cccc(N)c1 + hydrogen atom, [H]	108.4
C-H	C=[C]CC=Cc1cccc(N)c1 + hydrogen atom, [H]	107.9
C-H	C=CCC=[C]c1cccc(N)c1 + hydrogen atom, [H]	104.3
C-N	C=CCC=Cc1c[c]ccc1 + amino radical, [NH2]	103.9
N-H	C=CCC=Cc1cccc([NH])c1 + hydrogen atom, [H]	90.8
C-C	allyl radical, [CH2]C=C + [CH]=Cc1cccc(N)c1	86.2
C-C	vinyl radical, [CH]=C + [CH2]C=Cc1cccc(N)c1	81.3
C-H	C=C[CH]C=Cc1cccc(N)c1 + hydrogen atom, [H]	74.3